Distorted molecules, calculated positions (Å) and forces (meV/Å, ±9). Atoms in the order of the SMILES, hydrogens last

CP(C)CCS(C)(=O)=O

Energy above the relaxed shape: 1058 meV

22
positions, forces
C -2.106 -2.277 1.090 1656 -637 1055
P -1.035 -0.834 1.585 -230 -1515 -593
C -2.301 0.396 1.272 2644 3448 -130
C -0.101 -0.740 -0.012 1768 15 -107
C 0.912 0.440 0.054 -3134 -1104 -4045
S 1.729 0.573 -1.528 2599 -2812 -278
C 2.877 1.860 -1.259 993 1846 -548
O 2.583 -0.660 -1.686 -2354 2568 88
O 0.799 1.008 -2.540 227 -409 443
H -1.431 -3.147 1.053 -329 26 349
H -2.856 -2.427 1.872 -81 -85 -469
H -2.460 -2.207 0.086 -760 453 -503
H -1.694 1.445 1.394 -1670 -2115 -576
H -2.737 0.319 0.289 -230 114 -234
H -3.010 0.426 2.051 -969 -147 800
H -0.742 -0.629 -0.880 -326 177 -53
H 0.553 -1.629 -0.242 -885 450 653
H 1.598 0.326 0.753 3202 -659 3182
H 0.426 1.355 0.143 -966 1705 395
H 3.639 1.656 -0.481 -774 -104 -365
H 3.423 2.095 -2.208 -501 -740 579
H 2.328 2.801 -1.081 119 -475 359

Bond to hydrogen, length, relaxed length, force on H away from its neighbour:
C1–H10 1.102 1.089 -234
C1–H11 1.094 1.089 -268
C1–H12 1.067 1.090 755
C3–H13 1.218 1.089 -2711
C3–H14 1.078 1.091 298
C3–H15 1.054 1.090 1239
C4–H16 1.085 1.091 253
C4–H17 1.127 1.091 -1001
C5–H18 0.986 1.090 4560
C5–H19 1.040 1.090 1986
C7–H20 1.108 1.086 -769
C7–H21 1.120 1.088 -890
C7–H22 1.104 1.086 -406

C=C(C#CC)CO/C=C/C=O

Energy above the relaxed shape: 1340 meV

21
positions, forces
C 0.711 2.306 -1.027 2 -71 -11
C 0.552 0.981 -0.930 6 55 -24
C 0.986 0.072 -1.945 -16 31 41
C 1.329 -0.750 -2.762 16 -46 -47
C 1.753 -1.717 -3.769 -11 -8 42
C -0.096 0.308 0.245 69 -43 -80
O -0.495 1.284 1.197 -169 -287 283
C -1.091 0.822 2.299 -144 203 309
C -1.359 -0.453 2.628 1445 -1407 -3071
C -1.979 -0.886 3.780 -88 11748 2031
O -2.321 -1.806 4.311 -2062 -8895 2667
H 1.184 2.734 -1.897 5 8 -10
H 0.370 2.960 -0.242 -10 28 24
H 1.565 -2.734 -3.427 1 16 -6
H 2.817 -1.617 -3.972 13 3 -4
H 1.211 -1.564 -4.699 -9 3 -16
H 0.607 -0.390 0.708 -18 10 -1
H -0.969 -0.260 -0.085 -4 -1 1
H -1.363 1.634 2.962 -42 -55 80
H -1.113 -1.302 2.011 374 155 -714
H -2.255 0.197 4.495 639 -1445 -1496

Bond to hydrogen, length, relaxed length, force on H away from its neighbour:
C1–H12 1.079 1.079 13
C1–H13 1.077 1.077 38
C5–H14 1.089 1.089 -17
C5–H15 1.088 1.088 14
C5–H16 1.087 1.087 19
C6–H17 1.094 1.094 -18
C6–H18 1.093 1.093 3
C8–H19 1.083 1.083 18
C9–H20 1.078 1.078 372
C10–H21 1.327 1.105 -2119